# Bond lengths and angles of CC(C)(C)[C@@H]1C[C@H](Br)OC1=O, computed (isolated molecules, atoms numbered as in the SMILES, hydrogens last)

{"bond": "C1-C2", "length_angstrom": 1.528}
{"bond": "C2-C3", "length_angstrom": 1.529}
{"bond": "C2-C4", "length_angstrom": 1.528}
{"bond": "C2-C5", "length_angstrom": 1.539}
{"bond": "C5-C6", "length_angstrom": 1.528}
{"bond": "C6-C7", "length_angstrom": 1.517}
{"bond": "C7-Br8", "length_angstrom": 1.935}
{"bond": "C7-O9", "length_angstrom": 1.414}
{"bond": "O9-C10", "length_angstrom": 1.371}
{"bond": "C10=O11", "length_angstrom": 1.193}
{"bond": "C10-C5", "length_angstrom": 1.521}

{"angle": "C1-C2-C3", "value_degrees": 108.8}
{"angle": "C1-C2-C4", "value_degrees": 109.5}
{"angle": "C1-C2-C5", "value_degrees": 108.3}
{"angle": "C3-C2-C4", "value_degrees": 109.5}
{"angle": "C3-C2-C5", "value_degrees": 109.3}
{"angle": "C4-C2-C5", "value_degrees": 111.4}
{"angle": "C2-C5-C6", "value_degrees": 117.0}
{"angle": "C2-C5-C10", "value_degrees": 115.4}
{"angle": "C6-C5-C10", "value_degrees": 101.9}
{"angle": "C5-C6-C7", "value_degrees": 102.1}
{"angle": "C6-C7-Br8", "value_degrees": 112.9}
{"angle": "C6-C7-O9", "value_degrees": 106.5}
{"angle": "Br8-C7-O9", "value_degrees": 109.1}
{"angle": "C7-O9-C10", "value_degrees": 110.3}